# Tautomers, computed (isolated molecules, 298.15 K, ±1.4 kJ/mol)

tautomer A: tautomer B; ΔH (A to B) (kJ/mol); ΔG (A to B) (kJ/mol); B at equilibrium (%)
- C#CCC(=O)CC(=N)O: C#CCC(=O)CC(N)=O; -54; -55; >99
- C#CCC(O)=CC(N)=O: C#CCC(=O)CC(N)=O; 10; 8; 4
- C#CCC(O)=CC(=N)O: C#CCC(=O)CC(N)=O; -57; -62; >99
- C#CC=C(O)CC(N)=O: C#CCC(=O)CC(N)=O; -11; -14; >99
- C#CCC(O)=CCl: C#CCC(=O)CCl; -23; -26; >99
- C#CC=C(O)CCl: C#CCC(=O)CCl; -10; -12; >99
- C#CCC(O)C=N: C#CCC(=O)CN; -22; -27; >99
- C#CC=C(O)CN: C#CCC(=O)CN; -14; -19; >99
- C#CCC(O)=CN: C#CCC(=O)CN; -28; -32; >99